## Enthalpies of isomers (computed, isolated molecules, 298.15 K)

### C5H3F3O2 (±0.009 eV)

| isomer | ΔH relative to the lowest isomer listed (eV) |
| --- | --- |
| C#C[C@@H]1O[C@H]1OC(F)(F)F | 0.000 |
| C#C[C@@H]1O[C@@H]1OC(F)(F)F | 0.041 |

### C9H12O3 (±0.02 eV)

| isomer | ΔH relative to the lowest isomer listed (eV) |
| --- | --- |
| C=C(C)CC(=O)C(=O)CC(C)=O | 0.000 |
| CC(=O)CC(=O)C(=O)CC1CC1 | 0.408 |
| C=C(C)CC(=O)C(=O)C[C@@H]1CO1 | 1.304 |

### C5H6N2O2 (±0.018 eV)

| isomer | ΔH relative to the lowest isomer listed (eV) |
| --- | --- |
| Cc1cnc(C(N)=O)o1 | 0.000 |
| COC(=O)c1cn[nH]c1 | 0.648 |
| C=C(O)c1n[nH]cc1O | 1.486 |
| c1n[nH]c2c1COCO2 | 1.752 |
| C1COc2onnc2C1 | 2.413 |
| O[C@@H]1CCc2onnc21 | 2.553 |
| c1noc2c1OCNC2 | 2.571 |
| O=[N+]([O-])Cc1cc[nH]c1 | 3.160 |

### C12H15NS2 (±0.03 eV)

| isomer | ΔH relative to the lowest isomer listed (eV) |
| --- | --- |
| CC(C)CSSCc1ccc(C#N)cc1 | 0.000 |
| c1cncc(S[C@@H]2C[C@H]3CCC[C@H]3S2)c1 | 0.244 |
| c1ccc2c(c1)CS[C@@H]1CCSCN[C@H]21 | 0.368 |
| CSc1ncsc1C#CC1CCCCC1 | 1.636 |

### C13H22N2O3 (±0.012 eV)

| isomer | ΔH relative to the lowest isomer listed (eV) |
| --- | --- |
| C[C@@]12CCCC[C@]1([N+](=O)[O-])[C@@H]1CCOC[C@@H]1NC2 | 0.000 |
| C[C@@]12CCCC[C@@]1([N+](=O)[O-])[C@H]1CCOC[C@H]1NC2 | 0.015 |
| C[C@@]12CCCC[C@]1([N+](=O)[O-])[C@@H]1CCOC[C@H]1NC2 | 0.031 |
| C[C@@]12CCCC[C@@]1([N+](=O)[O-])[C@H]1CCOC[C@@H]1NC2 | 0.219 |

### C4H13NOSi2 (±0.008 eV)

| isomer | ΔH relative to the lowest isomer listed (eV) |
| --- | --- |
| CO/C(C[SiH3])=N/C[SiH3] | 0.000 |
| CO/C(C[SiH3])=N\C[SiH3] | 0.132 |

### C8H7ClO (±0.009 eV)

| isomer | ΔH relative to the lowest isomer listed (eV) |
| --- | --- |
| C#CCC(=O)/C(Cl)=C/C=C | 0.000 |
| C#CCC(=O)/C(Cl)=C\C=C | 0.111 |

### C4H9BO3 (±0.016 eV)

| isomer | ΔH relative to the lowest isomer listed (eV) |
| --- | --- |
| COCBOC(C)=O | 0.000 |
| COC(=O)CBCO | 0.981 |